Calculated bond dissociation enthalpy by substituent (gas phase, 298.15 K, machine-learned potential, ±0.5 kcal/mol)

substituent: molecule, product, bond dissociation enthalpy (kcal/mol)
- acetoxy: CCCCCOC(C)=O, [CH2]CC + [CH2]COC(C)=O, 90.0
- ethyl: CCCCCCC, [CH2]CC + [CH2]CCC, 88.7
- fluoro: CCCCCF, [CH2]CC + [CH2]CF, 90.0
- methylthio: CCCCCSC, [CH2]CC + [CH2]CSC, 87.9
- dimethylamino: CCCCCN(C)C, [CH2]CC + [CH2]CN(C)C, 88.5
- cyclopropyl: CCCCCC1CC1, [CH2]CC + [CH2]CC1CC1, 88.8
- nitro: CCCCC[N+](=O)[O-], [CH2]CC + [CH2]C[N+](=O)[O-], 90.9
- H: pentane (CCCCC), [CH2]C + [CH2]CC, 88.4
- carboxy: CCCCCC(=O)O, [CH2]CC + [CH2]CC(=O)O, 89.1
- ethynyl: C#CCCCCC, C#CC[CH2] + [CH2]CC, 90.0
- tert-butyl: CCCCCC(C)(C)C, [CH2]CC + [CH2]CC(C)(C)C, 88.2
- acetyl: CCCCCC(C)=O, [CH2]CC + [CH2]CC(C)=O, 89.0
- isopropyl: CCCCCC(C)C, [CH2]CC + [CH2]CC(C)C, 88.6
- methoxy: CCCCCOC, [CH2]CC + [CH2]COC, 89.7
- formyl: CCCCCC=O, [CH2]CC + [CH2]CC=O, 88.8
- vinyl: C=CCCCCC, [CH2]CC=C + [CH2]CC, 89.1
- carbamoyl: CCCCCC(N)=O, [CH2]CC + [CH2]CC(N)=O, 89.3
- bromo: CCCCCBr, [CH2]CC + [CH2]CBr, 87.1
- methylsulfonyl: CCCCCS(C)(=O)=O, [CH2]CC + [CH2]CS(C)(=O)=O, 88.5
- acetamido: CCCCCNC(C)=O, [CH2]CC + [CH2]CNC(C)=O, 89.6

- dihydroxyboryl: COc1ccc(CC(=O)NCB(O)O)cc1, COc1ccc(C[C]=O)cc1 + [NH]CB(O)O, 100.0
- acetyl: COc1ccc(CC(=O)NCC(C)=O)cc1, COc1ccc(C[C]=O)cc1 + CC(=O)C[NH], 99.0
- cyclopropyl: COc1ccc(CC(=O)NCC2CC2)cc1, COc1ccc(C[C]=O)cc1 + [NH]CC1CC1, 98.3
- acetamido: COc1ccc(CC(=O)NCNC(C)=O)cc1, COc1ccc(C[C]=O)cc1 + CC(=O)NC[NH], 100.8
- oxiranyl: COc1ccc(CC(=O)NCC2CO2)cc1, COc1ccc(C[C]=O)cc1 + [NH]CC1CO1, 99.4
- H: CNC(=O)Cc1ccc(OC)cc1, C[NH] + COc1ccc(C[C]=O)cc1, 97.9

- dihydroxyboryl: N=C(CB(O)O)c1ccccc1, N=[C]c1ccccc1 + [CH2]B(O)O, 89.4
- propynyl: CC#CCC(=N)c1ccccc1, [CH2]C#CC + N=[C]c1ccccc1, 77.4
- ethyl: CCCC(=N)c1ccccc1, [CH2]CC + N=[C]c1ccccc1, 87.6
- methylthio: CSCC(=N)c1ccccc1, [CH2]SC + N=[C]c1ccccc1, 81.2
- chloro: N=C(CCl)c1ccccc1, N=[C]c1ccccc1 + [CH2]Cl, 85.8
- H: CC(=N)c1ccccc1, [CH3] + N=[C]c1ccccc1, 88.9